**Bonds broken and formed (computed, gas phase, 298.15 K, bond dissociation enthalpies in kcal/mol, ±0.4 kcal/mol)**

C=CCC=CBr + ClCl → ClC=CBr + C=CCCl: ΔH -18.4 kcal/mol
  broken: C-C in C=CCC=CBr 85.7, Cl-Cl in ClCl 57.8
  formed: C-Cl in ClC=CBr 92.5, C-Cl in C=CCCl 69.4

CS(=O)C=CBr + Cl → O=S(C=CBr)CCl + [H][H]: ΔH 19.4 kcal/mol
  broken: C-H in CS(=O)C=CBr 102.5, Cl-H in Cl 103.0
  formed: C-Cl in O=S(C=CBr)CCl 82.0, H-H in [H][H] 104.1